Conformers, computed (gas phase, atoms numbered as in the SMILES, hydrogens last, ±0.1 kcal/mol)

**O=C(Nc1scc2c1CCN2)n1ccc(Oc2cncs2)c1**

conformer: shape | relative energy (kcal/mol)
1: O1-C2-N3-C4 0°; C2-N3-C4-S5 -3°; O1-C2-N12-C13 -15°; C14-C15-O16-C17 36°; C15-O16-C17-C18 -137° | 0.00
2: O1-C2-N3-C4 1°; C2-N3-C4-S5 3°; O1-C2-N12-C13 -166°; C14-C15-O16-C17 -170°; C15-O16-C17-C18 -123° | 0.08
3: O1-C2-N3-C4 -1°; C2-N3-C4-S5 -2°; O1-C2-N12-C13 -15°; C14-C15-O16-C17 56°; C15-O16-C17-C18 20° | 0.25
4: O1-C2-N3-C4 1°; C2-N3-C4-S5 0°; O1-C2-N12-C13 11°; C14-C15-O16-C17 56°; C15-O16-C17-C18 20° | 0.26
5: O1-C2-N3-C4 2°; C2-N3-C4-S5 1°; O1-C2-N12-C13 -164°; C14-C15-O16-C17 -60°; C15-O16-C17-C18 -16° | 0.59

**O=C(Nc1sccc1CO)[C@H]1CCCNCN1**

1: O1-C2-N3-C4 -3°; C2-N3-C4-S5 -2°; C7-C8-C9-O10 -131°; C8-C9-O10-H23 55°; O1-C2-C11-C12 47°; hydrogen bond N3-H···O10 2.28 Å; hydrogen bond N3-H···N17 2.10 Å | 0.00
2: O1-C2-N3-C4 3°; C2-N3-C4-S5 4°; C7-C8-C9-O10 136°; C8-C9-O10-H23 176°; O1-C2-C11-C12 66°; hydrogen bond N3-H···O10 2.16 Å | 1.10
3: O1-C2-N3-C4 -3°; C2-N3-C4-S5 -4°; C7-C8-C9-O10 -137°; C8-C9-O10-H23 -176°; O1-C2-C11-C12 52°; hydrogen bond N3-H···O10 2.16 Å | 1.52
4: O1-C2-N3-C4 -1°; C2-N3-C4-S5 -7°; C7-C8-C9-O10 -133°; C8-C9-O10-H23 58°; O1-C2-C11-C12 -86°; hydrogen bond N3-H···O10 2.14 Å | 3.32
5: O1-C2-N3-C4 -3°; C2-N3-C4-S5 -5°; C7-C8-C9-O10 -135°; C8-C9-O10-H23 60°; O1-C2-C11-C12 -127°; hydrogen bond N3-H···O10 2.11 Å; hydrogen bond N17-H···O1 2.10 Å | 3.51